Enthalpies of isomers (computed, gas phase, 298.15 K):

C10H7N3O4 (±0.03 eV):

isomer: ΔH relative to the lowest isomer listed (eV)
O=[N+]([O-])c1cc(O)cc(Oc2ccnnc2)c1: 0.000
N#C/C=N\OC(=O)Cc1ccc([N+](=O)[O-])cc1: 0.379

C11H17N3O4S (±0.013 eV):

CC(=O)N[C@]1(S(N)(=O)=O)CC[C@H](Nc2ccco2)C1: 0.000
CC(=O)N[C@]1(S(N)(=O)=O)CC[C@@H](Nc2ccco2)C1: 0.026

C15H20BrN7S (±0.015 eV):

CCCN1C[C@](Br)([C@@H](N)Sc2c[nH]cc2C)c2n[nH]nc2[C@@H]1C#N: 0.000
CCCN1C[C@](Br)([C@H](N)Sc2c[nH]cc2C)c2n[nH]nc2[C@@H]1C#N: 0.048
CCCN1C[C@](Br)([C@H](N)Sc2c[nH]cc2C)c2n[nH]nc2[C@H]1C#N: 0.112
CCCN1C[C@](Br)([C@@H](N)Sc2c[nH]cc2C)c2n[nH]nc2[C@H]1C#N: 0.130

C12H15NO2 (±0.011 eV):

Cc1ccc(/C=N/C(=O)CCCO)cc1: 0.000
Cc1ccc(/C=N\C(=O)CCCO)cc1: 0.081

C7H11ClO2 (±0.009 eV):

O=C(O)[C@H]1CCCC[C@@H]1Cl: 0.000
O=C(O)[C@H]1CCCC[C@H]1Cl: 0.016

C6H9NO2 (±0.008 eV):

C=CCO/C=C/C(N)=O: 0.000
C=CCO/C=C\C(N)=O: 0.030

C7H7FO3S (±0.02 eV):

O=S(=O)(O)Cc1ccc(F)cc1: 0.000
O=S(=O)(OCF)c1ccccc1: 0.494
COC(=O)c1cc(F)c(OC)s1: 1.010

C5H8O3 (±0.008 eV):

CO/C=C/OC(C)=O: 0.000
CO/C=C\OC(C)=O: 0.031